# Conformers, computed (isolated molecules, atoms numbered as in the SMILES, hydrogens last, from a machine-learned potential, ±0.004 eV)

## CC(=O)N[C@H](CO)[C@H]1[C@H]2CCNC[C@H]2[C@@H](C)[C@H]2OCN[C@@H]21

| conformer | shape | relative energy (eV) |
| --- | --- | --- |
| 1 | C1-C2-N4-C5 -173°; C2-N4-C5-C6 -59°; N4-C5-C6-O7 95°; C5-C6-O7-H29 -57°; N4-C5-C8-C9 179°; C5 on C8 equatorial; C10 on C9 axial; C13 on C14 equatorial; C16 on C15 axial; O18 on C17 equatorial; N20 on C21 equatorial; C8 on C9 equatorial; C15 on C14 axial; hydrogen bond N4-H···N20 2.00 Å; hydrogen bond O7-H···O3 1.84 Å | 0.000 |
| 2 | C1-C2-N4-C5 -178°; C2-N4-C5-C6 -105°; N4-C5-C6-O7 -65°; C5-C6-O7-H29 69°; N4-C5-C8-C9 -103°; C5 on C8 equatorial; C10 on C9 axial; C13 on C14 equatorial; C16 on C15 axial; O18 on C17 equatorial; N20 on C21 equatorial; C8 on C9 equatorial; C15 on C14 axial; hydrogen bond N4-H···N20 2.22 Å | 0.015 |
| 3 | C1-C2-N4-C5 173°; C2-N4-C5-C6 -85°; N4-C5-C6-O7 52°; C5-C6-O7-H29 29°; N4-C5-C8-C9 -98°; C5 on C8 equatorial; C10 on C9 axial; C13 on C14 equatorial; C16 on C15 axial; O18 on C17 equatorial; N20 on C21 equatorial; C8 on C9 equatorial; C15 on C14 axial; hydrogen bond O7-H···O3 2.14 Å | 0.034 |
| 4 | C1-C2-N4-C5 -171°; C2-N4-C5-C6 -58°; N4-C5-C6-O7 97°; C5-C6-O7-H29 -60°; N4-C5-C8-C9 -171°; C5 on C8 equatorial; C10 on C9 axial; C13 on C14 equatorial; C16 on C15 axial; O18 on C17 equatorial; N20 on C21 equatorial; C8 on C9 equatorial; C15 on C14 axial; hydrogen bond N4-H···N20 1.93 Å; hydrogen bond O7-H···O3 1.85 Å | 0.050 |
| 5 | C1-C2-N4-C5 168°; C2-N4-C5-C6 23°; N4-C5-C6-O7 -76°; C5-C6-O7-H29 74°; N4-C5-C8-C9 -97°; C5 on C8 equatorial; C10 on C9 axial; C13 on C14 equatorial; C16 on C15 axial; O18 on C17 equatorial; N20 on C21 equatorial; C8 on C9 equatorial; C15 on C14 axial; hydrogen bond O7-H···O3 1.80 Å | 0.104 |

## CC(=O)N[C@H](CO)[C@H]1[C@@H]2CCNC[C@@H]2[C@H](C)[C@@H]2OCN[C@@H]21

| conformer | shape | relative energy (eV) |
| --- | --- | --- |
| 1 | C1-C2-N4-C5 172°; C2-N4-C5-C6 -133°; N4-C5-C6-O7 -49°; C5-C6-O7-H29 -68°; N4-C5-C8-C9 -77°; hydrogen bond O7-H···N20 1.85 Å | 0.000 |
| 2 | C1-C2-N4-C5 171°; C2-N4-C5-C6 -131°; N4-C5-C6-O7 -49°; C5-C6-O7-H29 -68°; N4-C5-C8-C9 -78°; hydrogen bond O7-H···N20 1.85 Å | 0.009 |
| 3 | C1-C2-N4-C5 168°; C2-N4-C5-C6 69°; N4-C5-C6-O7 -81°; C5-C6-O7-H29 43°; N4-C5-C8-C9 -170°; hydrogen bond O7-H···O3 1.79 Å | 0.160 |
| 4 | C1-C2-N4-C5 -11°; C2-N4-C5-C6 -114°; N4-C5-C6-O7 -49°; C5-C6-O7-H29 -76°; N4-C5-C8-C9 -66°; hydrogen bond O7-H···N20 1.88 Å | 0.180 |

## O=CCNc1cccc(C2CC2)c1

| conformer | shape | relative energy (eV) |
| --- | --- | --- |
| 1 | O1-C2-C3-N4 7°; C2-C3-N4-C5 -160°; C3-N4-C5-C6 -18°; C8-C9-C10-C11 -32° | 0.000 |
| 2 | O1-C2-C3-N4 -6°; C2-C3-N4-C5 161°; C3-N4-C5-C6 -162°; C8-C9-C10-C11 148° | 0.003 |
| 3 | O1-C2-C3-N4 6°; C2-C3-N4-C5 -161°; C3-N4-C5-C6 162°; C8-C9-C10-C11 -36° | 0.004 |
| 4 | O1-C2-C3-N4 -6°; C2-C3-N4-C5 162°; C3-N4-C5-C6 -163°; C8-C9-C10-C11 -125° | 0.044 |
| 5 | O1-C2-C3-N4 -6°; C2-C3-N4-C5 162°; C3-N4-C5-C6 19°; C8-C9-C10-C11 -126° | 0.046 |

## C=CC(C)=O

| conformer | shape | relative energy (eV) |
| --- | --- | --- |
| 1 | C1-C2-C3-C4 0° | 0.000 |
| 2 | C1-C2-C3-C4 180° | 0.025 |

## C#Cc1cc([C@H](C#C)[C@@]2(CO)CC[C@](Cl)(/C=N/O)CC2)[nH]c1N

| conformer | shape | relative energy (eV) |
| --- | --- | --- |
| 1 | C4-C5-C6-C7 -125°; C5-C6-C9-C10 50°; C6-C9-C10-O11 46°; C9-C10-O11-H30 42°; C13-C14-C16-N17 -130°; C6 on C9 axial; C10 on C9 equatorial; Cl15 on C14 equatorial; C16 on C14 axial; hydrogen bond N21-H···O11 2.10 Å | 0.000 |
| 2 | C4-C5-C6-C7 -111°; C5-C6-C9-C10 88°; C6-C9-C10-O11 -63°; C9-C10-O11-H30 -180°; C13-C14-C16-N17 5°; C6 on C9 axial; C10 on C9 equatorial; Cl15 on C14 equatorial; C16 on C14 axial; hydrogen bond N21-H···O11 1.93 Å | 0.027 |
| 3 | C4-C5-C6-C7 -133°; C5-C6-C9-C10 44°; C6-C9-C10-O11 56°; C9-C10-O11-H30 162°; C13-C14-C16-N17 6°; C6 on C9 axial; C10 on C9 equatorial; Cl15 on C14 equatorial; C16 on C14 axial; hydrogen bond N21-H···O11 2.18 Å | 0.077 |
| 4 | C4-C5-C6-C7 -144°; C5-C6-C9-C10 54°; C6-C9-C10-O11 68°; C9-C10-O11-H30 -36°; C13-C14-C16-N17 -131°; C6 on C9 axial; C10 on C9 equatorial; Cl15 on C14 equatorial; C16 on C14 axial | 0.085 |
| 5 | C4-C5-C6-C7 -126°; C5-C6-C9-C10 50°; C6-C9-C10-O11 45°; C9-C10-O11-H30 37°; C13-C14-C16-N17 -11°; hydrogen bond N21-H···O11 2.05 Å | 0.142 |

## C=C(C)/C(C)=C/B(O)O

| conformer | shape | relative energy (eV) |
| --- | --- | --- |
| 1 | C1-C2-C4-C5 1°; C4-C6-B7-O8 -175°; C6-B7-O8-H19 1°; C6-B7-O9-H20 180° | 0.000 |
| 2 | C1-C2-C4-C5 -136°; C4-C6-B7-O8 176°; C6-B7-O8-H19 -1°; C6-B7-O9-H20 -180° | 0.086 |
| 3 | C1-C2-C4-C5 0°; C4-C6-B7-O8 0°; C6-B7-O8-H19 -180°; C6-B7-O9-H20 180° | 0.120 |
| 4 | C1-C2-C4-C5 -138°; C4-C6-B7-O8 -137°; C6-B7-O8-H19 4°; C6-B7-O9-H20 4° | 0.210 |